# Bonds broken and formed (calculated, isolated molecules, 298.15 K, bond dissociation enthalpies in kJ/mol, machine-learned potential, ±2 kJ/mol)

CC#Cc1cc([N+](=O)[O-])on1 + methane, C → ethane, CC + C#Cc1cc([N+](=O)[O-])on1
Broken: C-C in CC#Cc1cc([N+](=O)[O-])on1 539, C-H in methane, C 438
Formed: C-C in ethane, CC 377, C-H in C#Cc1cc([N+](=O)[O-])on1 563
ΔH = 977 - 940 = 37 kJ/mol